## Conformers, calculated (gas phase, atoms numbered as in the SMILES, hydrogens last, machine-learned potential, ±0.4 kJ/mol)

### COC(=O)COC(=O)OC[SiH3]

conformer	shape	relative energy (kJ/mol)
1	C1-O2-C3-O4 1°; O2-C3-C5-O6 174°; C3-C5-O6-C7 -72°; C5-O6-C7-O8 -5°; O6-C7-O9-C10 -180°	0.00
2	C1-O2-C3-O4 1°; O2-C3-C5-O6 178°; C3-C5-O6-C7 -72°; C5-O6-C7-O8 -8°; O6-C7-O9-C10 -178°	0.88
3	C1-O2-C3-O4 0°; O2-C3-C5-O6 177°; C3-C5-O6-C7 -73°; C5-O6-C7-O8 -5°; O6-C7-O9-C10 179°	1.85
4	C1-O2-C3-O4 -1°; O2-C3-C5-O6 -21°; C3-C5-O6-C7 167°; C5-O6-C7-O8 -1°; O6-C7-O9-C10 180°	11.09
5	C1-O2-C3-O4 0°; O2-C3-C5-O6 -180°; C3-C5-O6-C7 177°; C5-O6-C7-O8 0°; O6-C7-O9-C10 -179°	11.51

### COC(=O)COC(=O)OC[Si](C)(C)C

conformer	shape	relative energy (kJ/mol)
1	C1-O2-C3-O4 0°; O2-C3-C5-O6 -176°; C3-C5-O6-C7 72°; C5-O6-C7-O8 7°; O6-C7-O9-C10 178°	0.00
2	C1-O2-C3-O4 0°; O2-C3-C5-O6 -176°; C3-C5-O6-C7 72°; C5-O6-C7-O8 6°; O6-C7-O9-C10 178°	0.05
3	C1-O2-C3-O4 0°; O2-C3-C5-O6 -174°; C3-C5-O6-C7 71°; C5-O6-C7-O8 5°; O6-C7-O9-C10 180°	3.17
4	C1-O2-C3-O4 0°; O2-C3-C5-O6 -177°; C3-C5-O6-C7 73°; C5-O6-C7-O8 6°; O6-C7-O9-C10 -177°	4.63
5	C1-O2-C3-O4 3°; O2-C3-C5-O6 13°; C3-C5-O6-C7 69°; C5-O6-C7-O8 2°; O6-C7-O9-C10 -180°	5.57

### COC(=O)COC(=O)OCc1ccc(Cl)cc1

conformer	shape	relative energy (kJ/mol)
1	C1-O2-C3-O4 0°; O2-C3-C5-O6 -179°; C3-C5-O6-C7 73°; C5-O6-C7-O8 7°; O6-C7-O9-C10 -177°	0.00
2	C1-O2-C3-O4 -1°; O2-C3-C5-O6 -179°; C3-C5-O6-C7 72°; C5-O6-C7-O8 9°; O6-C7-O9-C10 175°	1.02
3	C1-O2-C3-O4 2°; O2-C3-C5-O6 9°; C3-C5-O6-C7 72°; C5-O6-C7-O8 2°; O6-C7-O9-C10 -176°	2.64
4	C1-O2-C3-O4 3°; O2-C3-C5-O6 13°; C3-C5-O6-C7 69°; C5-O6-C7-O8 2°; O6-C7-O9-C10 180°	6.93